Electron affinities of radicals, calculated (gas phase, 298.15 K, ±0.02 eV)

radical: anion; electron affinity (eV)
CS(=O)(=O)C1CCCC(C[NH])C1: CS(=O)(=O)C1CCCC(C[NH-])C1; 1.303
CS(=O)(=O)[C]1CCCC(CN)C1: CS(=O)(=O)[C-]1CCCC(CN)C1; 1.891
CS(=O)(=O)[CH]NC(=O)CC1CC1: CS(=O)(=O)[CH-]NC(=O)CC1CC1; 1.952
CS(=O)(=O)CNC(=O)[CH]C1CC1: CS(=O)(=O)CNC(=O)[CH-]C1CC1; 2.049
[CH2]S(=O)(=O)C1CCCC(CN)C1: [CH2-]S(=O)(=O)C1CCCC(CN)C1; 2.309
[CH2]S(=O)(=O)CNC(=O)CC1CC1: [CH2-]S(=O)(=O)CNC(=O)CC1CC1; 2.488
CS(=O)(=O)C[N]C(=O)CC1CC1: CS(=O)(=O)C[N-]C(=O)CC1CC1; 3.577
[NH]C(=O)C=CC(=O)O: [NH-]C(=O)C=CC(=O)O; 4.109
NC(=O)C=CC([O])=O: NC(=O)C=CC(=O)[O-]; 4.155